## Calculated bonds broken and formed (isolated molecules, 298.15 K, bond dissociation enthalpies in kcal/mol, ±0.5 kcal/mol)

Fc1ccnnc1 + ClCl -> Fc1cnnc(Cl)c1 + Cl; broken C-H in Fc1ccnnc1 109.3, Cl-Cl in ClCl 57.8; formed C-Cl in Fc1cnnc(Cl)c1 92.4, H-Cl in Cl 103.0; ΔH 167.1 - 195.4 = -28.3 kcal/mol

CON1CC(C(C)C)CC1=O + [H][H] -> CCC1CC(=O)N(OC)C1 + C; broken C-C in CON1CC(C(C)C)CC1=O 89.0, H-H in [H][H] 104.1; formed C-H in CCC1CC(=O)N(OC)C1 99.2, C-H in C 104.7; ΔH 193.1 - 203.9 = -10.8 kcal/mol

N#CCC=CB(O)O + CCl -> CC(=CCC#N)B(O)O + Cl; broken C-H in N#CCC=CB(O)O 105.7, C-Cl in CCl 83.6; formed C-C in CC(=CCC#N)B(O)O 93.3, H-Cl in Cl 103.0; ΔH 189.3 - 196.3 = -7.0 kcal/mol